Tautomeric equilibria (calculated, gas phase, 298.15 K, ±0.8 kcal/mol):

tautomer A: tautomer B, ΔH (A to B) (kcal/mol), ΔG (A to B) (kcal/mol)
O=C(NC1CNC2CCCC2C1)c1ccccc1: OC(=NC1CNC2CCCC2C1)c1ccccc1, 15.8, 16.4